**Computed geometry (isolated molecules, Å, at the energy minimum)**

38
C12H23NOS
C 0.052 -0.545 -1.581
C -0.450 0.409 2.150
H 0.069 -0.380 2.700
H -1.475 0.055 2.019
H 1.084 -0.220 -1.719
H 2.165 -0.145 1.137
H -1.310 -0.825 0.031
H -0.306 1.412 0.269
H -1.165 -3.605 -2.287
H 0.668 2.964 4.255
S 2.302 2.186 1.623
H -2.452 -0.687 -3.276
C 0.685 1.928 3.912
C 0.156 0.540 0.746
H 0.418 -0.982 -4.263
H -0.862 -2.190 -4.396
C -0.226 -0.689 -0.086
C -1.471 -0.264 -3.506
H -1.692 0.789 -1.600
H 0.033 -2.573 0.024
H 0.556 1.301 4.799
C -0.899 0.463 -2.275
H -1.995 -2.328 -1.732
H -0.539 2.554 2.264
C 2.057 1.616 3.321
C 1.670 0.740 0.737
H 0.853 -2.410 -2.370
H -1.405 1.744 3.547
N -1.077 -2.757 -1.741
C -0.470 -1.387 -3.771
H 2.841 2.079 3.919
C -0.487 1.713 2.958
H -1.605 0.395 -4.361
H 2.248 0.543 3.318
H 2.028 0.879 -0.282
O 0.444 -1.814 0.461
C -0.091 -1.866 -2.369
H -0.354 1.357 -2.574
SMILES: N[C@H]1CCC[C@H]1[C@@H](O)[C@H]1CCCCSC1

18
C5H7NO4S
O 0.899 -1.185 0.724
H -1.732 1.978 1.771
O -1.759 -0.625 -0.721
C 0.267 -1.146 -1.956
H -1.121 0.820 0.637
H 0.209 -1.100 -3.042
H 2.070 0.715 2.065
O -1.576 -2.580 -1.793
H -2.457 -2.684 -1.412
S 0.992 0.384 -1.383
C 1.476 1.085 1.233
H 2.052 1.839 0.697
N -0.951 1.495 1.367
C -1.120 -1.382 -1.402
C 0.270 1.809 1.845
H 0.896 -1.990 -1.682
C 1.129 -0.067 0.335
O 0.459 2.634 2.716
SMILES: NC(=O)CC(=O)SCC(=O)O

14
C5H4ClFN2O
F -2.328 2.309 0.016
N 1.628 -1.401 0.160
H 0.707 -1.954 1.703
C -1.182 0.555 1.085
Cl 1.505 0.086 -2.425
C -0.540 1.275 -1.115
N -0.218 -0.376 1.102
H -0.681 1.913 -1.974
H -1.824 0.629 1.952
C -1.357 1.385 0.004
O 1.458 -2.329 1.208
C 0.589 -0.491 0.058
C 0.450 0.320 -1.084
H 1.792 -1.921 -0.691
SMILES: ONc1ncc(F)cc1Cl

32
C12H16N2O2
C -1.447 2.557 1.891
C -1.310 -0.089 0.973
O -0.464 -0.637 -2.718
C 1.584 -1.652 -1.116
H -1.344 -1.513 -0.614
N 1.582 -0.380 -1.783
H 2.302 0.265 -1.504
C -1.623 2.273 0.543
C 2.102 -0.824 1.065
H 0.274 1.519 -4.021
H 0.201 -2.230 1.926
H 1.818 -0.796 2.125
H 2.575 -2.091 -1.214
H -0.977 -0.594 3.038
H -1.817 3.074 -0.157
C -1.554 0.959 0.088
H 0.059 -3.237 0.497
H -2.044 -2.101 0.889
C -1.213 1.517 2.786
C 0.610 1.482 -2.988
C -1.147 0.206 2.328
H -1.497 3.577 2.245
C -1.228 -1.507 0.470
H -0.062 2.094 -2.389
N 1.263 -1.556 0.300
C 0.514 0.061 -2.496
H -1.697 0.735 -0.961
C 0.082 -2.201 0.842
H 0.844 -2.283 -1.598
O 3.083 -0.244 0.627
H 1.616 1.887 -2.911
H -1.086 1.727 3.838
SMILES: CC(=O)NCN(C=O)CCc1ccccc1